Reaction enthalpies from bond strengths (calculated, gas phase, 298.15 K, bond dissociation enthalpies in kcal/mol, machine-learned potential, ±0.6 kcal/mol)

COC(=O)c1ccc2nc(C=O)[nH]c2c1 + [H][H] (hydrogen) -> O=Cc1nc2ccc(C(=O)O)cc2[nH]1 + C (methane): ΔH -22.4 kcal/mol
  broken: O-C in COC(=O)c1ccc2nc(C=O)[nH]c2c1 87.9, H-H in [H][H] (hydrogen) 104.1
  formed: O-H in O=Cc1nc2ccc(C(=O)O)cc2[nH]1 109.7, C-H in C (methane) 104.7